Computed enthalpies of homolysis (isolated molecules, 298.15 K, ±0.02 eV):

C#CCC(C=O)C=CC#N:

bond: radicals formed, enthalpy of homolysis (eV)
C-C: [C]#C + [CH2]C(C=O)C=CC#N, 5.416
C-C: C#C[CH2] + N#CC=C[CH]C=O, 2.467
C-C: C#CC[CH]C=CC#N + [CH]=O (formyl radical), 2.852
C-C: C#CC[CH]C=O + [CH]=CC#N, 4.078
C-C: [CH]=CC(C=O)CC#C + [C]#N, 5.726
C-H: [C]#CCC(C=O)C=CC#N + [H] (hydrogen atom), 5.799
C-H: C#C[CH]C(C=O)C=CC#N + [H] (hydrogen atom), 3.887
C-H: C#CC[C](C=O)C=CC#N + [H] (hydrogen atom), 3.460
C-H: C#CCC([C]=O)C=CC#N + [H] (hydrogen atom), 3.891
C-H: C#CCC([C]=CC#N)C=O + [H] (hydrogen atom), 4.851
C-H: C#CCC(C=O)C=[C]C#N + [H] (hydrogen atom), 4.676

C#CCC(C=O)C=CCC(=O)O:

C-C: [C]#C + [CH2]C(C=O)C=CCC(=O)O, 5.463
C-C: C#C[CH2] + O=C[CH]C=CCC(=O)O, 2.515
C-C: C#CC[CH]C=CCC(=O)O + [CH]=O (formyl radical), 2.996
C-C: C#CC[CH]C=O + [CH]=CCC(=O)O, 4.007
C-C: [CH]=CC(C=O)CC#C + [CH2]C(=O)O, 4.230
C-C: C#CCC(C=O)C=C[CH2] + O=[C]O, 3.373
C-O: C#CCC(C=O)C=CC[C]=O + [OH] (hydroxyl radical), 4.743
C-H: [C]#CCC(C=O)C=CCC(=O)O + [H] (hydrogen atom), 5.794
C-H: C#C[CH]C(C=O)C=CCC(=O)O + [H] (hydrogen atom), 3.907
C-H: C#CC[C](C=O)C=CCC(=O)O + [H] (hydrogen atom), 3.663
C-H: C#CCC([C]=O)C=CCC(=O)O + [H] (hydrogen atom), 3.922
C-H: C#CCC([C]=CCC(=O)O)C=O + [H] (hydrogen atom), 4.754
C-H: C#CCC(C=O)C=[C]CC(=O)O + [H] (hydrogen atom), 4.747
C-H: C#CCC(C=O)C=C[CH]C(=O)O + [H] (hydrogen atom), 3.542
O-H: C#CCC(C=O)C=CCC([O])=O + [H] (hydrogen atom), 4.771